**Enthalpies of isomers, calculated (isolated molecules, 298.15 K)**

C16H18 (±0.011 eV)

isomer	ΔH relative to the lowest isomer listed (eV)
C#CC[C@H](C=C)C[C@@H](C=C)c1ccccc1	0.000
C#CC[C@H](C=C)C[C@H](C=C)c1ccccc1	0.021

C7H8N2O3 (±0.01 eV)

isomer	ΔH relative to the lowest isomer listed (eV)
C/N=C(/Cc1ccco1)[N+](=O)[O-]	0.000
C/N=C(\Cc1ccco1)[N+](=O)[O-]	0.072

C12H15N5O6S (±0.015 eV)

isomer	ΔH relative to the lowest isomer listed (eV)
CC(=O)OC(=O)/C(N)=C(\O)[C@]1(COC(=O)CN)Cc2snnc2N1	0.000
CC(=O)OC(=O)/C(N)=C(/O)[C@]1(COC(=O)CN)Cc2snnc2N1	0.006

C15H12F3N3O3 (±0.04 eV)

isomer	ΔH relative to the lowest isomer listed (eV)
CCCc1nnc(OC(F)(F)F)c2cc(Oc3ncco3)ccc12	0.000
C=C(C#N)c1ccc(NO)cc1OCc1c(C(F)(F)F)coc1N	1.584

C8H14F3NO2 (±0.01 eV)

isomer	ΔH relative to the lowest isomer listed (eV)
C[C@H](O[C@@H]1CCCNC1)OC(F)(F)F	0.000
C[C@H](O[C@H]1CCCNC1)OC(F)(F)F	0.019

C7H13NO3 (±0.009 eV)

isomer	ΔH relative to the lowest isomer listed (eV)
CO[C@H]1COCN[C@@H]1C(C)=O	0.000
CO[C@H]1COCN[C@H]1C(C)=O	0.038

C4H5N3 (±0.014 eV)

isomer	ΔH relative to the lowest isomer listed (eV)
N#CC[C@H](N)C#N	0.000
N#C[C@H]1CCN=N1	0.970
N#CCCC=[N+]=[N-]	1.330
CC(CC#N)=[N+]=[N-]	1.354
C#C[C@H]1CN=NN1	2.762
C#CN1CCN=N1	3.134

C6H10N2O2S2 (±0.01 eV)

isomer	ΔH relative to the lowest isomer listed (eV)
CC(=O)N[C@H]1SC[C@@H](C(N)=O)S1	0.000
CC(=O)N[C@H]1SC[C@H](C(N)=O)S1	0.014